Calculated effects of one substituent (isolated molecules, 298.15 K, machine-learned potential, ±0.02 eV):

**Bond dissociation enthalpy**

{"substituent": "fluoro", "molecule": "CN(C)c1cccc(C(=O)OCF)c1", "product": "CN(C)c1cccc([C]=O)c1 + [O]CF", "bond_dissociation_enthalpy_ev": 4.108}
{"substituent": "acetoxy", "molecule": "CC(=O)OCOC(=O)c1cccc(N(C)C)c1", "product": "CC(=O)OC[O] + CN(C)c1cccc([C]=O)c1", "bond_dissociation_enthalpy_ev": 4.199}
{"substituent": "hydroxy", "molecule": "CN(C)c1cccc(C(=O)OCO)c1", "product": "CN(C)c1cccc([C]=O)c1 + [O]CO", "bond_dissociation_enthalpy_ev": 4.309}
{"substituent": "nitro", "molecule": "CN(C)c1cccc(C(=O)OC[N+](=O)[O-])c1", "product": "CN(C)c1cccc([C]=O)c1 + [O]C[N+](=O)[O-]", "bond_dissociation_enthalpy_ev": 4.311}
{"substituent": "mercapto", "molecule": "CN(C)c1cccc(C(=O)OCS)c1", "product": "CN(C)c1cccc([C]=O)c1 + [O]CS", "bond_dissociation_enthalpy_ev": 4.321}
{"substituent": "tert-butyl", "molecule": "CN(C)c1cccc(C(=O)OCC(C)(C)C)c1", "product": "CN(C)c1cccc([C]=O)c1 + CC(C)(C)C[O]", "bond_dissociation_enthalpy_ev": 4.327}
{"substituent": "cyclopropyl", "molecule": "CN(C)c1cccc(C(=O)OCC2CC2)c1", "product": "CN(C)c1cccc([C]=O)c1 + [O]CC1CC1", "bond_dissociation_enthalpy_ev": 4.330}
{"substituent": "aminomethyl", "molecule": "CN(C)c1cccc(C(=O)OCCN)c1", "product": "CN(C)c1cccc([C]=O)c1 + NCC[O]", "bond_dissociation_enthalpy_ev": 4.338}
{"substituent": "dimethylamino", "molecule": "CN(C)COC(=O)c1cccc(N(C)C)c1", "product": "CN(C)C[O] + CN(C)c1cccc([C]=O)c1", "bond_dissociation_enthalpy_ev": 4.341}
{"substituent": "isopropyl", "molecule": "CC(C)COC(=O)c1cccc(N(C)C)c1", "product": "CC(C)C[O] + CN(C)c1cccc([C]=O)c1", "bond_dissociation_enthalpy_ev": 4.341}
{"substituent": "ethyl", "molecule": "CCCOC(=O)c1cccc(N(C)C)c1", "product": "CCC[O] + CN(C)c1cccc([C]=O)c1", "bond_dissociation_enthalpy_ev": 4.346}
{"substituent": "H", "molecule": "COC(=O)c1cccc(N(C)C)c1", "product": "C[O] + CN(C)c1cccc([C]=O)c1", "bond_dissociation_enthalpy_ev": 4.347}
{"substituent": "ethynyl", "molecule": "C#CCOC(=O)c1cccc(N(C)C)c1", "product": "C#CC[O] + CN(C)c1cccc([C]=O)c1", "bond_dissociation_enthalpy_ev": 4.347}
{"substituent": "methyl", "molecule": "CCOC(=O)c1cccc(N(C)C)c1", "product": "CC[O] + CN(C)c1cccc([C]=O)c1", "bond_dissociation_enthalpy_ev": 4.349}
{"substituent": "hydroxymethyl", "molecule": "CN(C)c1cccc(C(=O)OCCO)c1", "product": "CN(C)c1cccc([C]=O)c1 + [O]CCO", "bond_dissociation_enthalpy_ev": 4.350}
{"substituent": "trifluoromethyl", "molecule": "CN(C)c1cccc(C(=O)OCC(F)(F)F)c1", "product": "CN(C)c1cccc([C]=O)c1 + [O]CC(F)(F)F", "bond_dissociation_enthalpy_ev": 4.351}
{"substituent": "methylsulfonyl", "molecule": "CN(C)c1cccc(C(=O)OCS(C)(=O)=O)c1", "product": "CN(C)c1cccc([C]=O)c1 + CS(=O)(=O)C[O]", "bond_dissociation_enthalpy_ev": 4.362}
{"substituent": "amino", "molecule": "CN(C)c1cccc(C(=O)OCN)c1", "product": "CN(C)c1cccc([C]=O)c1 + NC[O]", "bond_dissociation_enthalpy_ev": 4.373}
{"substituent": "acetamido", "molecule": "CC(=O)NCOC(=O)c1cccc(N(C)C)c1", "product": "CC(=O)NC[O] + CN(C)c1cccc([C]=O)c1", "bond_dissociation_enthalpy_ev": 4.395}
{"substituent": "methoxycarbonyl", "molecule": "COC(=O)COC(=O)c1cccc(N(C)C)c1", "product": "COC(=O)C[O] + CN(C)c1cccc([C]=O)c1", "bond_dissociation_enthalpy_ev": 4.408}

**Deprotonation enthalpy**

{"substituent": "nitro", "molecule": "NCNC(=O)NC[N+](=O)[O-]", "product": "NCNC(=O)N[CH-][N+](=O)[O-]", "deprotonation_enthalpy_ev": 14.809}
{"substituent": "formyl", "molecule": "NCNC(=O)NCC=O", "product": "NCNC(=O)N[CH-]C=O", "deprotonation_enthalpy_ev": 14.983}
{"substituent": "acetyl", "molecule": "CC(=O)CNC(=O)NCN", "product": "CC(=O)[CH-]NC(=O)NCN", "deprotonation_enthalpy_ev": 15.243}
{"substituent": "carboxy", "molecule": "NCNC(=O)NCC(=O)O", "product": "NCNC(=O)N[CH-]C(=O)O", "deprotonation_enthalpy_ev": 15.246}
{"substituent": "methylsulfonyl", "molecule": "CS(=O)(=O)CNC(=O)NCN", "product": "CS(=O)(=O)[CH-]NC(=O)NCN", "deprotonation_enthalpy_ev": 15.455}
{"substituent": "methoxycarbonyl", "molecule": "COC(=O)CNC(=O)NCN", "product": "COC(=O)[CH-]NC(=O)NCN", "deprotonation_enthalpy_ev": 15.463}
{"substituent": "cyano", "molecule": "N#CCNC(=O)NCN", "product": "N#C[CH-]NC(=O)NCN", "deprotonation_enthalpy_ev": 15.468}
{"substituent": "carbamoyl", "molecule": "NCNC(=O)NCC(N)=O", "product": "NCNC(=O)N[CH-]C(N)=O", "deprotonation_enthalpy_ev": 15.576}

**Oxime formation with NO**

{"substituent": "methylsulfonyl", "molecule": "CS(=O)(=O)CC(=O)CCl", "product": "CS(=O)(=O)CC(CCl)=NO + O", "reaction_enthalpy_ev": -0.598}
{"substituent": "carbamoyl", "molecule": "NC(=O)CC(=O)CCl", "product": "NC(=O)CC(CCl)=NO + O", "reaction_enthalpy_ev": -0.595}
{"substituent": "benzyl", "molecule": "O=C(CCl)CCc1ccccc1", "product": "ON=C(CCl)CCc1ccccc1 + O", "reaction_enthalpy_ev": -0.570}
{"substituent": "methoxy", "molecule": "COCC(=O)CCl", "product": "COCC(CCl)=NO + O", "reaction_enthalpy_ev": -0.550}
{"substituent": "silyl", "molecule": "O=C(C[SiH3])CCl", "product": "ON=C(C[SiH3])CCl + O", "reaction_enthalpy_ev": -0.549}
{"substituent": "dimethylamino", "molecule": "CN(C)CC(=O)CCl", "product": "CN(C)CC(CCl)=NO + O", "reaction_enthalpy_ev": -0.542}
{"substituent": "methoxycarbonyl", "molecule": "COC(=O)CC(=O)CCl", "product": "COC(=O)CC(CCl)=NO + O", "reaction_enthalpy_ev": -0.539}
{"substituent": "2-thienyl", "molecule": "O=C(CCl)Cc1cccs1", "product": "ON=C(CCl)Cc1cccs1 + O", "reaction_enthalpy_ev": -0.539}
{"substituent": "H", "molecule": "CC(=O)CCl", "product": "CC(CCl)=NO + O", "reaction_enthalpy_ev": -0.534}
{"substituent": "amino", "molecule": "NCC(=O)CCl", "product": "NCC(CCl)=NO + O", "reaction_enthalpy_ev": -0.528}
{"substituent": "acetamido", "molecule": "CC(=O)NCC(=O)CCl", "product": "CC(=O)NCC(CCl)=NO + O", "reaction_enthalpy_ev": -0.525}
{"substituent": "dihydroxyboryl", "molecule": "O=C(CCl)CB(O)O", "product": "ON=C(CCl)CB(O)O + O", "reaction_enthalpy_ev": -0.508}
{"substituent": "acetoxy", "molecule": "CC(=O)OCC(=O)CCl", "product": "CC(=O)OCC(CCl)=NO + O", "reaction_enthalpy_ev": -0.489}
{"substituent": "aminomethyl", "molecule": "NCCC(=O)CCl", "product": "NCCC(CCl)=NO + O", "reaction_enthalpy_ev": -0.465}